**Calculated reaction thermochemistry (gas phase, 298.15 K, ±3 kJ/mol)**

reaction: type; reaction enthalpy (kJ/mol)
COc1ccc(CC(O)(C#N)CN)cc1 + C = CN + COc1ccc(CC(C)(O)C#N)cc1: exchange of groups with methane; 28.0
COc1ccc(CC(O)(C#N)CN)cc1 + O[N+](=O)[O-] = COc1ccc(CC(O)(C#N)CN)c([N+](=O)[O-])c1 + O: nitration of the aromatic ring with nitric acid; -113.9
COc1ccc(CC(O)(C#N)CN)cc1 + ClCl = COc1ccc(CC(O)(C#N)C(N)Cl)cc1 + Cl: chlorination of a saturated carbon; -134.8
COc1ccc(CC(O)(C#N)CN)cc1 = COc1ccc(CC(C#N)=CN)cc1 + O: loss of water; 11.3
COc1ccc(CC(O)(C#N)CN)cc1 + ClCl = COc1ccc(CC(O)(C#N)CN)c(Cl)c1 + Cl: chlorination of the aromatic ring; -124.1
COc1ccc(CC(O)(C#N)CN)cc1 = COc1ccc(C=C(C#N)CN)cc1 + O: loss of water; 35.2
COc1ccc(CC(O)(C#N)CN)cc1 + ClCl = COc1ccc(CC(O)(C#N)CN)cc1Cl + Cl: chlorination of the aromatic ring; -112.4
COc1ccc(CC(O)(C#N)CN)cc1 + C = CC#N + COc1ccc(CC(O)CN)cc1: exchange of groups with methane; 12.6
CP(C)C(C)(O)C#N + ClCl = CP(C)C(O)(C#N)CCl + Cl: chlorination of a saturated carbon; -115.1
CP(C)C(C)(O)C#N + C = C#N + CP(C)C(C)(C)O: exchange of groups with methane; 27.9
CP(C)C(C)(O)C#N + O = CP(C)C(C)(O)C(N)=O: addition of water to the C≡N bond; -99.4
CP(C)C(C)(O)C#N + C = CC#N + CC(O)P(C)C: exchange of groups with methane; 8.9
CP(C)C(C)(O)C#N = C=C(C#N)P(C)C + O: loss of water; 27.7
CP(C)C(C)(O)C#N + ClCl = CP(CCl)C(C)(O)C#N + Cl: chlorination of a saturated carbon; -111.1